## Calculated electron affinities of radicals (isolated molecules, 298.15 K, machine-learned potential, ±2 kJ/mol)

| radical | anion | electron affinity (kJ/mol) |
| --- | --- | --- |
| CS(=O)[CH]NC(=O)CS(C)=O | CS(=O)[CH-]NC(=O)CS(C)=O | 171.3 |
| CC(=O)NCC([NH])CCc1ccccc1 | CC(=O)NCC([NH-])CCc1ccccc1 | 171.5 |
| [CH2]C(=O)NCC(N)CCc1ccccc1 | [CH2-]C(=O)NCC(N)CCc1ccccc1 | 171.9 |
| [NH]c1cc2cccc(C(N)=O)c2[nH]1 | [NH-]c1cc2cccc(C(N)=O)c2[nH]1 | 180.2 |
| [CH2]S(=O)CNC(=O)CS(C)=O | [CH2-]S(=O)CNC(=O)CS(C)=O | 217.7 |
| [CH2]S(=O)CC(=O)NCS(C)=O | [CH2-]S(=O)CC(=O)NCS(C)=O | 245.8 |
| NC(=O)c1cccc2c1[N]C(N)=C2 | NC(=O)c1cccc2cc(N)[n-]c12 | 251.1 |
| CC(=O)[N]CC(N)CCc1ccccc1 | CC(=O)[N-]CC(N)CCc1ccccc1 | 277.3 |
| CS(=O)[CH]C(=O)NCS(C)=O | CS(=O)[CH-]C(=O)NCS(C)=O | 278.9 |
| [NH]C(=O)c1cccc2cc(N)[nH]c12 | [NH-]C(=O)c1cccc2cc(N)[nH]c12 | 314.1 |